## Computed conformers (gas phase, atoms numbered as in the SMILES, hydrogens last, ±0.4 kJ/mol)

### NC(=O)[C@@]12OCC[C@@]1(/C=C/[C@@H]1CCNN1)C[C@@H](/C=N/O)CS2

{"conformer": "1", "shape": "H23-N1-C2-O3 -11°; N1-C2-C4-O5 18°; C7-C8-C9-C10 68°; C9-C10-C11-C12 -12°; C16-C17-C18-N19 -118°; C2 on C4 axial; O5 on C4 equatorial; C7 on C8 equatorial; C9 on C8 axial; C18 on C17 equatorial", "energy_above_the_lowest_kj_per_mol": 0.00}
{"conformer": "2", "shape": "H23-N1-C2-O3 -172°; N1-C2-C4-O5 19°; C7-C8-C9-C10 70°; C9-C10-C11-C12 -121°; C16-C17-C18-N19 129°; C2 on C4 axial; O5 on C4 equatorial; C7 on C8 equatorial; C9 on C8 axial; C18 on C17 equatorial", "energy_above_the_lowest_kj_per_mol": 2.39}
{"conformer": "3", "shape": "H23-N1-C2-O3 -171°; N1-C2-C4-O5 18°; C7-C8-C9-C10 62°; C9-C10-C11-C12 122°; C16-C17-C18-N19 2°; C2 on C4 axial; O5 on C4 equatorial; C7 on C8 equatorial; C9 on C8 axial; C18 on C17 equatorial", "energy_above_the_lowest_kj_per_mol": 2.73}
{"conformer": "4", "shape": "H23-N1-C2-O3 -12°; N1-C2-C4-O5 18°; C7-C8-C9-C10 67°; C9-C10-C11-C12 131°; C16-C17-C18-N19 -119°; C2 on C4 axial; O5 on C4 equatorial; C7 on C8 equatorial; C9 on C8 axial; C18 on C17 equatorial", "energy_above_the_lowest_kj_per_mol": 3.64}
{"conformer": "5", "shape": "H23-N1-C2-O3 -171°; N1-C2-C4-O5 20°; C7-C8-C9-C10 66°; C9-C10-C11-C12 130°; C16-C17-C18-N19 129°; C2 on C4 axial; O5 on C4 equatorial; C7 on C8 equatorial; C9 on C8 axial; C18 on C17 equatorial", "energy_above_the_lowest_kj_per_mol": 6.34}

### NC(=O)[C@@]12OCC[C@@]1(/C=C/[C@H]1CCNN1)C[C@H](/C=N\O)CS2

{"conformer": "1", "shape": "H23-N1-C2-O3 -11°; N1-C2-C4-O5 19°; C7-C8-C9-C10 69°; C9-C10-C11-C12 16°; C16-C17-C18-N19 76°; C2 on C4 axial; O5 on C4 equatorial; C7 on C8 equatorial; C9 on C8 axial; C18 on C17 axial", "energy_above_the_lowest_kj_per_mol": 0.00}
{"conformer": "2", "shape": "H23-N1-C2-O3 -11°; N1-C2-C4-O5 19°; C7-C8-C9-C10 72°; C9-C10-C11-C12 16°; C16-C17-C18-N19 76°; C2 on C4 axial; O5 on C4 equatorial; C7 on C8 equatorial; C9 on C8 axial; C18 on C17 axial", "energy_above_the_lowest_kj_per_mol": 0.18}
{"conformer": "3", "shape": "H23-N1-C2-O3 -11°; N1-C2-C4-O5 19°; C7-C8-C9-C10 62°; C9-C10-C11-C12 21°; C16-C17-C18-N19 77°; C2 on C4 axial; O5 on C4 equatorial; C7 on C8 equatorial; C9 on C8 axial; C18 on C17 axial", "energy_above_the_lowest_kj_per_mol": 2.05}
{"conformer": "4", "shape": "H23-N1-C2-O3 -12°; N1-C2-C4-O5 18°; C7-C8-C9-C10 -95°; C9-C10-C11-C12 115°; C16-C17-C18-N19 76°; C2 on C4 axial; O5 on C4 equatorial; C7 on C8 equatorial; C9 on C8 axial; C18 on C17 axial", "energy_above_the_lowest_kj_per_mol": 2.59}
{"conformer": "5", "shape": "H23-N1-C2-O3 -12°; N1-C2-C4-O5 19°; C7-C8-C9-C10 -91°; C9-C10-C11-C12 11°; C16-C17-C18-N19 75°; C2 on C4 axial; O5 on C4 equatorial; C7 on C8 equatorial; C9 on C8 axial; C18 on C17 axial", "energy_above_the_lowest_kj_per_mol": 6.00}

### C=C/C=C/C=C/CF

{"conformer": "1", "shape": "C1-C2-C3-C4 -179°; C3-C4-C5-C6 -179°; C5-C6-C7-F8 122°", "energy_above_the_lowest_kj_per_mol": 0.00}
{"conformer": "2", "shape": "C1-C2-C3-C4 28°; C3-C4-C5-C6 -180°; C5-C6-C7-F8 121°", "energy_above_the_lowest_kj_per_mol": 12.90}
{"conformer": "3", "shape": "C1-C2-C3-C4 180°; C3-C4-C5-C6 30°; C5-C6-C7-F8 1°", "energy_above_the_lowest_kj_per_mol": 13.65}
{"conformer": "4", "shape": "C1-C2-C3-C4 31°; C3-C4-C5-C6 33°; C5-C6-C7-F8 1°", "energy_above_the_lowest_kj_per_mol": 26.21}